Heats of reaction (calculated, gas phase, 298.15 K, ±0.6 kcal/mol)

reaction: heat of reaction (kcal/mol) | ΔG (kcal/mol)
N=CC=COC(F)(F)F + hydrogen bromide, Br ⇌ N=CC(Br)COC(F)(F)F: -12.7 | -1.5
N=CC=C[N+](=O)[O-] + water, O ⇌ N=CCC(O)[N+](=O)[O-]: -15.4 | -3.5
N=CC=Cc1ccc(Cl)cc1 + bromine, BrBr ⇌ N=CC(Br)C(Br)c1ccc(Cl)cc1: -19.0 | -7.5
N=CC=Cc1ccco1 + methane, C ⇌ 2-vinylfuran, C=Cc1ccco1 + CC=N: 8.6 | 6.5